Calculated tautomeric equilibria (gas phase, 298.15 K, ±0.5 kcal/mol):

tautomer A	tautomer B	ΔH (A to B) (kcal/mol)	ΔG (A to B) (kcal/mol)
CS(=O)(=O)C1=CCC(=O)O1	CS(=O)(=O)c1ccc(O)o1	7.9	7.8
CSC(=O)C(O)OC=C(O)O	CSC(O)C(=O)OCC(=O)O	-28.6	-28.8
CSC(O)C(=O)OC=C(O)O	CSC(O)C(=O)OCC(=O)O	-24.7	-24.3
CSC(O)=C(O)OC=C(O)O	CSC(O)C(=O)OCC(=O)O	-47.8	-47.3
CSC(O)=C(O)OCC(=O)O	CSC(O)C(=O)OCC(=O)O	-24.4	-24.3
NCC1COC(O)=C1c1ccccc1	NCC1COC(=O)C1c1ccccc1	-18.4	-18.6